# Bond dissociation enthalpies (calculated, gas phase, 298.15 K, some bonds left out, ±0.5 kcal/mol)

## C#CCc1ccno1

| bond | radicals formed | bond dissociation enthalpy (kcal/mol) |
| --- | --- | --- |
| C-C | [C]#C + [CH2]c1ccno1 | 111.2 |
| C-C | C#C[CH2] + [c]1ccno1 | 99.1 |
| C-H | [C]#CCc1ccno1 + hydrogen atom ([H]) | 133.8 |
| C-H | C#C[CH]c1ccno1 + hydrogen atom ([H]) | 80.4 |
| C-H | C#CCc1[c]cno1 + hydrogen atom ([H]) | 122.1 |
| C-H | C#CCc1c[c]no1 + hydrogen atom ([H]) | 116.8 |

## N#Cc1ccc(C(N)CCN)cc1

| bond | radicals formed | bond dissociation enthalpy (kcal/mol) |
| --- | --- | --- |
| C-C | [C]#N + NCCC(N)c1cc[c]cc1 | 134.7 |
| C-C | N#Cc1cc[c]cc1 + N[CH]CCN | 97.8 |
| C-N | N#Cc1ccc([CH]CCN)cc1 + amino radical ([NH2]) | 74.5 |
| C-C | N#Cc1ccc([CH]N)cc1 + [CH2]CN | 70.3 |
| C-C | [CH2]C(N)c1ccc(C#N)cc1 + [CH2]N | 83.7 |
| C-N | [CH2]CC(N)c1ccc(C#N)cc1 + amino radical ([NH2]) | 85.8 |
| C-H | N#Cc1[c]cc(C(N)CCN)cc1 + hydrogen atom ([H]) | 114.0 |
| C-H | N#Cc1c[c]c(C(N)CCN)cc1 + hydrogen atom ([H]) | 112.6 |
| C-H | N#Cc1ccc([C](N)CCN)cc1 + hydrogen atom ([H]) | 77.3 |
| N-H | N#Cc1ccc(C([NH])CCN)cc1 + hydrogen atom ([H]) | 100.8 |
| C-H | N#Cc1ccc(C(N)[CH]CN)cc1 + hydrogen atom ([H]) | 100.7 |
| C-H | N#Cc1ccc(C(N)C[CH]N)cc1 + hydrogen atom ([H]) | 92.8 |
| N-H | N#Cc1ccc(C(N)CC[NH])cc1 + hydrogen atom ([H]) | 99.5 |

## NCOC(=O)C(N)CN

| bond | radicals formed | bond dissociation enthalpy (kcal/mol) |
| --- | --- | --- |
| C-N | amino radical ([NH2]) + [CH2]OC(=O)C(N)CN | 90.6 |
| C-O | NC[O] + NCC(N)[C]=O | 98.1 |
| C-C | NCO[C]=O + N[CH]CN | 84.0 |
| C-N | NC[CH]C(=O)OCN + amino radical ([NH2]) | 80.0 |
| C-C | N[CH]C(=O)OCN + [CH2]N | 63.0 |
| C-N | [CH2]C(N)C(=O)OCN + amino radical ([NH2]) | 87.3 |
| N-H | [NH]COC(=O)C(N)CN + hydrogen atom ([H]) | 103.4 |
| C-H | N[CH]OC(=O)C(N)CN + hydrogen atom ([H]) | 96.9 |
| C-H | NCOC(=O)[C](N)CN + hydrogen atom ([H]) | 81.6 |
| N-H | [NH]C(CN)C(=O)OCN + hydrogen atom ([H]) | 101.2 |
| C-H | N[CH]C(N)C(=O)OCN + hydrogen atom ([H]) | 91.1 |
| N-H | [NH]CC(N)C(=O)OCN + hydrogen atom ([H]) | 100.6 |